Bonds broken and formed, calculated (isolated molecules, 298.15 K, bond dissociation enthalpies in kJ/mol, ±2 kJ/mol)

CSCC=Cc1cccc(NC(C)=O)c1 + O → CC(=O)Nc1cccc(O)c1 + C=CCSC
Broken: C-C in CSCC=Cc1cccc(NC(C)=O)c1 490.7, O-H in O 496.4
Formed: C-O in CC(=O)Nc1cccc(O)c1 469.8, C-H in C=CCSC 466.0
ΔH = 987.1 - 935.8 = 51.3 kJ/mol

CSc1cccc(C=CCC=O)c1 + Br → O=CCC=Cc1cccc(Br)c1 + CS
Broken: C-S in CSc1cccc(C=CCC=O)c1 362.2, Br-H in Br 364.7
Formed: C-Br in O=CCC=Cc1cccc(Br)c1 343.5, S-H in CS 360.3
ΔH = 726.9 - 703.8 = 23.1 kJ/mol

CSc1cccc(C=CCCc2ccccc2)c1 + ClCl → CSc1cccc(C=CCCl)c1 + ClCc1ccccc1
Broken: C-C in CSc1cccc(C=CCCc2ccccc2)c1 248.3, Cl-Cl in ClCl 242.0
Formed: C-Cl in CSc1cccc(C=CCCl)c1 272.4, C-Cl in ClCc1ccccc1 299.6
ΔH = 490.3 - 572.0 = -81.7 kJ/mol

CSc1cccc(C=CCN)c1 + C → CC=Cc1cccc(SC)c1 + CN
Broken: C-C in CSc1cccc(C=CCN)c1 391.7, C-H in C 438.0
Formed: C-C in CC=Cc1cccc(SC)c1 424.2, C-H in CN 387.8
ΔH = 829.7 - 812.0 = 17.7 kJ/mol

CSc1cccc(C=CCO)c1 + O → CSc1cccc(C(O)=CCO)c1 + [H][H]
Broken: C-H in CSc1cccc(C=CCO)c1 437.6, O-H in O 496.4
Formed: C-O in CSc1cccc(C(O)=CCO)c1 443.4, H-H in [H][H] 435.4
ΔH = 934.0 - 878.8 = 55.2 kJ/mol

CSc1cccc(C=CC[N+](=O)[O-])c1 + Cl → O=[N+]([O-])CC=Cc1cccc(Cl)c1 + CS
Broken: C-S in CSc1cccc(C=CC[N+](=O)[O-])c1 362.8, Cl-H in Cl 431.1
Formed: C-Cl in O=[N+]([O-])CC=Cc1cccc(Cl)c1 404.7, S-H in CS 360.3
ΔH = 793.9 - 765.0 = 28.9 kJ/mol